## Calculated bond dissociation enthalpies of OCC(O)Cl (gas phase, 298.15 K, ±0.4 kcal/mol)

bond: radicals formed | bond dissociation enthalpy (kcal/mol)
- O-H: [O]CC(O)Cl + hydrogen atom ([H]) | 108.1
- O-H: [O]C(Cl)CO + hydrogen atom ([H]) | 107.0
- C-O: OC[CH]Cl + hydroxyl radical ([OH]) | 99.0
- C-H: OC[C](O)Cl + hydrogen atom ([H]) | 97.7
- C-O: hydroxyl radical ([OH]) + [CH2]C(O)Cl | 96.7
- C-H: O[CH]C(O)Cl + hydrogen atom ([H]) | 95.0
- C-C: [CH2]O + O[CH]Cl | 87.4
- C-Cl: O[CH]CO + chlorine atom ([Cl]) | 84.5